**Calculated vibrations (isolated molecules, harmonic)**

**CCCc1cccc(OC)c1, C10H14O**

Frequencies (harmonic, cm-1): 25, 71, 83, 113, 213, 234, 246, 277, 288, 299, 345, 460, 465, 558, 581, 637, 709, 748, 754, 789, 873, 879, 889, 909, 942, 981, 1013, 1064, 1079, 1100, 1122, 1124, 1183, 1184, 1194, 1221, 1251, 1293, 1318, 1323, 1337, 1353, 1388, 1416, 1476, 1491, 1492, 1502, 1506, 1507, 1516, 1519, 1528, 1634, 1662, 3021, 3028, 3033, 3038, 3063, 3084, 3088, 3108, 3115, 3157, 3175, 3183, 3194, 3224
Zero-point energy: 136.8 kcal/mol
Entropy at 298.15 K (vibrations below 60 cm^-1 counted as 60): 435.7 J/(mol K)
Rotational constants (GHz): 2.421, 0.539, 0.463

**CCCc1cccc(Oc2ccccc2)c1, C15H16O**

Frequencies (harmonic, cm-1): 19, 24, 43, 60, 92, 135, 204, 232, 248, 270, 311, 337, 395, 418, 420, 460, 496, 522, 575, 601, 624, 654, 704, 709, 726, 774, 782, 816, 841, 846, 874, 893, 903, 910, 918, 966, 982, 988, 1000, 1018, 1019, 1043, 1056, 1082, 1096, 1103, 1119, 1170, 1174, 1179, 1186, 1239, 1250, 1291, 1295, 1308, 1328, 1343, 1350, 1367, 1379, 1418, 1475, 1490, 1492, 1496, 1507, 1511, 1525, 1529, 1634, 1638, 1653, 1654, 3032, 3034, 3036, 3072, 3085, 3108, 3117, 3174, 3183, 3185, 3191, 3194, 3201, 3207, 3213, 3213
Zero-point energy: 169.3 kcal/mol
Entropy at 298.15 K (vibrations below 60 cm^-1 counted as 60): 499.9 J/(mol K)
Rotational constants (GHz): 0.834, 0.354, 0.276

**CCCc1cccc(S(C)(=O)=O)c1, C10H14O2S**

Frequencies (harmonic, cm-1): 22, 29, 81, 90, 116, 158, 216, 242, 256, 276, 284, 314, 323, 349, 435, 444, 492, 537, 569, 622, 697, 714, 748, 774, 817, 871, 885, 917, 932, 944, 975, 978, 1003, 1015, 1064, 1082, 1111, 1123, 1129, 1183, 1186, 1246, 1252, 1312, 1321, 1336, 1340, 1351, 1378, 1389, 1418, 1459, 1462, 1464, 1492, 1502, 1508, 1514, 1517, 1626, 1648, 3029, 3035, 3039, 3060, 3064, 3087, 3110, 3119, 3166, 3173, 3176, 3187, 3198, 3214
Zero-point energy: 140.4 kcal/mol
Entropy at 298.15 K (vibrations below 60 cm^-1 counted as 60): 481.9 J/(mol K)
Rotational constants (GHz): 1.334, 0.373, 0.321

**CCc1cccc(C#N)c1, C9H9N**

Frequencies (harmonic, cm-1): 27, 117, 140, 154, 227, 305, 351, 385, 461, 477, 536, 561, 629, 707, 720, 792, 811, 893, 914, 936, 998, 1000, 1018, 1074, 1094, 1123, 1174, 1189, 1268, 1274, 1326, 1345, 1362, 1415, 1467, 1496, 1505, 1515, 1522, 1632, 1653, 2281, 3040, 3049, 3090, 3121, 3123, 3176, 3187, 3200, 3216
Zero-point energy: 97.3 kcal/mol
Entropy at 298.15 K (vibrations below 60 cm^-1 counted as 60): 393.1 J/(mol K)
Rotational constants (GHz): 2.441, 0.879, 0.682